Geometry and vibrations, calculated (isolated molecules, Å, at the energy minimum)

COC(F)(CF)OC, C4H8F2O2:

16
COC(F)(CF)OC
C 1.21 -0.25 1.64
O 0.90 0.05 0.28
C -0.41 -0.11 -0.12
F -1.22 0.61 0.74
C -0.91 -1.54 -0.15
F -0.96 -2.08 1.12
O -0.55 0.35 -1.39
C -0.04 1.66 -1.62
H 1.25 -1.33 1.80
H 2.19 0.18 1.82
H 0.48 0.19 2.31
H -1.92 -1.55 -0.57
H -0.24 -2.14 -0.76
H -0.45 2.37 -0.89
H 1.04 1.67 -1.57
H -0.38 1.93 -2.62

Vibrational wavenumbers, cm⁻¹: 69, 97, 103, 164, 191, 208, 264, 314, 376, 429, 516, 565, 690, 787, 926, 1031, 1088, 1110, 1137, 1187, 1190, 1209, 1224, 1260, 1286, 1315, 1444, 1483, 1490, 1503, 1504, 1511, 1520, 1521, 3061, 3064, 3090, 3145, 3149, 3158, 3165, 3170
Zero-point energy: 333 kJ/mol
Entropy at 298.15 K (vibrations below 60 cm^-1 counted as 60): 392.6 J/(mol K)
Rotational constants (GHz): 2.955, 1.699, 1.379

NC(=O)/C=C/C=N/Br, C4H5BrN2O:

13
NC(=O)/C=C/C=N/Br
N -2.65 -0.73 0.52
C -1.47 -0.21 0.96
O -1.31 0.17 2.10
C -0.40 -0.15 -0.07
C 0.81 0.33 0.24
C 1.87 0.41 -0.75
N 3.00 0.89 -0.38
Br 4.28 0.91 -1.77
H -2.78 -1.04 -0.42
H -3.41 -0.80 1.17
H -0.61 -0.51 -1.07
H 1.01 0.69 1.24
H 1.67 0.05 -1.76

Vibrational wavenumbers, cm⁻¹: 63, 74, 84, 114, 191, 214, 292, 306, 434, 480, 564, 640, 697, 721, 868, 922, 977, 1010, 1084, 1171, 1228, 1307, 1342, 1396, 1609, 1630, 1686, 1767, 3103, 3161, 3200, 3615, 3756
Zero-point energy: 238 kJ/mol
Entropy at 298.15 K (vibrations below 60 cm^-1 counted as 60): 409.3 J/(mol K)
Rotational constants (GHz): 8.724, 0.342, 0.329

NC(=O)/C=C/C=N\Br, C4H5BrN2O:

13
NC(=O)/C=C/C=N\Br
N -1.54 0.55 -2.18
C -1.36 0.22 -0.87
O -2.29 0.04 -0.11
C 0.06 0.12 -0.46
C 0.37 -0.20 0.81
C 1.76 -0.31 1.23
N 2.27 -0.60 2.36
Br 1.04 -0.95 3.76
H -2.48 0.64 -2.52
H -0.78 0.70 -2.80
H 0.84 0.30 -1.19
H -0.42 -0.38 1.52
H 2.52 -0.12 0.47

Vibrational wavenumbers, cm⁻¹: 35, 78, 110, 144, 158, 198, 330, 423, 433, 526, 568, 624, 679, 720, 864, 920, 937, 1007, 1081, 1149, 1230, 1310, 1334, 1392, 1622, 1631, 1685, 1767, 3104, 3159, 3208, 3615, 3756
Zero-point energy: 238 kJ/mol
Entropy at 298.15 K (vibrations below 60 cm^-1 counted as 60): 404.8 J/(mol K)
Rotational constants (GHz): 4.171, 0.479, 0.430

NC(=O)/C=C\C=N/Br, C4H5BrN2O:

13
NC(=O)/C=C\C=N/Br
N -0.43 -2.30 1.23
C -0.05 -1.01 0.99
O 0.45 -0.31 1.85
C -0.30 -0.58 -0.42
C -0.04 0.64 -0.93
C 0.55 1.75 -0.19
N 0.82 2.93 -0.60
Br 0.41 3.32 -2.42
H -0.87 -2.87 0.53
H -0.31 -2.65 2.16
H -0.75 -1.31 -1.08
H -0.28 0.82 -1.97
H 0.80 1.58 0.85

Vibrational wavenumbers, cm⁻¹: 32, 36, 135, 169, 179, 275, 318, 437, 448, 519, 584, 623, 705, 755, 831, 854, 957, 1010, 1074, 1123, 1252, 1306, 1322, 1452, 1608, 1630, 1679, 1757, 3161, 3166, 3198, 3612, 3754
Zero-point energy: 239 kJ/mol
Entropy at 298.15 K (vibrations below 60 cm^-1 counted as 60): 399.0 J/(mol K)
Rotational constants (GHz): 6.033, 0.459, 0.426

NC(=O)/C=C\C=N\Br, C4H5BrN2O:

13
NC(=O)/C=C\C=N\Br
N -1.35 2.22 -0.46
C -0.48 1.17 -0.48
O 0.42 1.10 -1.29
C -0.75 0.16 0.57
C -0.04 -0.96 0.78
C 1.13 -1.39 0.01
N 1.65 -2.50 0.40
Br 3.16 -3.00 -0.62
H -2.07 2.30 0.22
H -1.22 2.95 -1.13
H -1.60 0.35 1.23
H -0.33 -1.63 1.58
H 1.48 -0.78 -0.81

Vibrational wavenumbers, cm⁻¹: 30, 89, 129, 150, 166, 248, 289, 383, 397, 510, 574, 662, 705, 769, 830, 860, 1002, 1011, 1078, 1133, 1248, 1303, 1322, 1459, 1592, 1629, 1680, 1756, 3166, 3179, 3190, 3614, 3756
Zero-point energy: 239 kJ/mol
Entropy at 298.15 K (vibrations below 60 cm^-1 counted as 60): 401.4 J/(mol K)
Rotational constants (GHz): 4.978, 0.448, 0.411

COP(=O)(CC1CCC1)OC, C7H15O3P:

26
COP(=O)(CC1CCC1)OC
C -1.51 -1.07 2.24
O -0.61 -1.25 1.15
P -1.16 -1.06 -0.34
O -2.54 -1.50 -0.49
C -0.83 0.63 -0.80
C 0.61 1.08 -0.69
C 1.26 1.24 0.71
C 2.01 2.47 0.16
C 0.95 2.56 -0.96
O -0.07 -1.84 -1.17
C -0.09 -3.27 -1.14
H -1.70 -0.01 2.41
H -1.03 -1.49 3.11
H -2.45 -1.58 2.04
H -1.20 0.75 -1.83
H -1.47 1.25 -0.17
H 1.25 0.44 -1.31
H 1.83 0.41 1.11
H 0.50 1.54 1.44
H 2.13 3.33 0.82
H 2.98 2.19 -0.24
H 0.12 3.20 -0.66
H 1.27 2.84 -1.96
H 0.60 -3.61 -1.90
H -1.09 -3.64 -1.36
H 0.23 -3.63 -0.16

Vibrational wavenumbers, cm⁻¹: 30, 56, 68, 85, 90, 105, 118, 159, 208, 227, 247, 301, 309, 394, 424, 484, 541, 627, 724, 768, 789, 797, 862, 873, 915, 938, 962, 985, 1035, 1086, 1091, 1110, 1133, 1190, 1191, 1197, 1208, 1213, 1216, 1251, 1258, 1264, 1267, 1283, 1298, 1320, 1392, 1448, 1480, 1482, 1483, 1491, 1508, 1510, 1516, 1518, 1519, 3034, 3046, 3049, 3052, 3055, 3069, 3072, 3090, 3115, 3124, 3131, 3135, 3139, 3165, 3168
Zero-point energy: 583 kJ/mol
Entropy at 298.15 K (vibrations below 60 cm^-1 counted as 60): 487.5 J/(mol K)
Rotational constants (GHz): 1.541, 0.617, 0.560